**Enthalpies of homolysis of CCOC1CCCCS1 (computed, isolated molecules, 298.15 K, ±2 kJ/mol)**

{"bond": "C-C", "radicals_formed": "methyl radical, [CH3] + [CH2]OC1CCCCS1", "enthalpy_of_homolysis_kj_per_mol": 377.5}
{"bond": "C-O", "radicals_formed": "ethyl radical, [CH2]C + [O]C1CCCCS1", "enthalpy_of_homolysis_kj_per_mol": 348.7}
{"bond": "C-O", "radicals_formed": "CC[O] + [CH]1CCCCS1", "enthalpy_of_homolysis_kj_per_mol": 344.6}
{"bond": "C-H", "radicals_formed": "[CH2]COC1CCCCS1 + hydrogen atom, [H]", "enthalpy_of_homolysis_kj_per_mol": 428.6}
{"bond": "C-H", "radicals_formed": "C[CH]OC1CCCCS1 + hydrogen atom, [H]", "enthalpy_of_homolysis_kj_per_mol": 401.9}
{"bond": "C-H", "radicals_formed": "CCO[C]1CCCCS1 + hydrogen atom, [H]", "enthalpy_of_homolysis_kj_per_mol": 390.8}
{"bond": "C-H", "radicals_formed": "CCOC1[CH]CCCS1 + hydrogen atom, [H]", "enthalpy_of_homolysis_kj_per_mol": 415.1}
{"bond": "C-H", "radicals_formed": "CCOC1C[CH]CCS1 + hydrogen atom, [H]", "enthalpy_of_homolysis_kj_per_mol": 416.7}
{"bond": "C-H", "radicals_formed": "CCOC1CC[CH]CS1 + hydrogen atom, [H]", "enthalpy_of_homolysis_kj_per_mol": 410.8}
{"bond": "C-H", "radicals_formed": "CCOC1CCC[CH]S1 + hydrogen atom, [H]", "enthalpy_of_homolysis_kj_per_mol": 394.2}